Calculated isomers (gas phase, 298.15 K):

C15H13FO (±0.3 kcal/mol):

isomer: relative enthalpy (kcal/mol)
COc1ccc(/C=C/c2ccc(F)cc2)cc1: 0.0
COc1ccc(/C=C\c2ccc(F)cc2)cc1: 2.9

C14H14NO2P (±0.8 kcal/mol):

Cc1ccc(C[P@H]c2ccc([N+](=O)[O-])cc2)cc1: 5.7
CP(C)c1ccc(-c2ccc([N+](=O)[O-])cc2)cc1: 0.0
O=[N+]([O-])c1ccc([P@H]CCc2ccccc2)cc1: 8.7

C12H11F3O (±0.3 kcal/mol):

C=CCO/C=C/c1ccc(C(F)(F)F)cc1: 0.2
C=CCO/C=C\c1ccc(C(F)(F)F)cc1: 0.0

C12H11F3O2 (±0.3 kcal/mol):

O=C1O[C@H](C(F)(F)F)C[C@H]1Cc1ccccc1: 0.0
O=C1O[C@H](C(F)(F)F)C[C@@H]1Cc1ccccc1: 0.7

C7H8OS2 (±0.2 kcal/mol):

CS[C@H]1O[C@@H]1c1cccs1: 0.0
CS[C@H]1O[C@H]1c1cccs1: 1.4

C10H18BN3O7S2 (±0.3 kcal/mol):

COCS(=O)(=O)[C@H](OB(O)c1cnn[nH]1)[C@@H]1C[C@@H](S(C)(=O)=O)C1: 0.7
COCS(=O)(=O)[C@H](OB(O)c1cnn[nH]1)[C@@H]1C[C@H](S(C)(=O)=O)C1: 0.0

C4H4F3N5O2 (±0.2 kcal/mol):

O/N=C\n1nnc(COC(F)(F)F)n1: 0.9
O/N=C/n1nnc(COC(F)(F)F)n1: 0.0

C8H14N2O2 (±0.2 kcal/mol):

CC(=O)NCC(=O)/C=C\CCN: 1.5
CC(=O)NCC(=O)/C=C/CCN: 0.0